# Electron affinities of radicals (computed, isolated molecules, 298.15 K, ±0.5 kcal/mol)

radical                anion                   electron affinity (kcal/mol)
[O]CC=NCO              [O-]CC=NCO              51.7
[O]CC=NCC(F)F          [O-]CC=NCC(F)F          58.3
[O]CN=CCO              [O-]CN=CCO              59.0
[O]CCC=NC[N+](=O)[O-]  O=[N+]([O-])CN=CCC[O-]  61.8
[O]CC=NC[N+](=O)[O-]   O=[N+]([O-])CN=CC[O-]   66.8